**Reaction enthalpies from bond strengths (calculated, isolated molecules, 298.15 K, bond dissociation enthalpies in kJ/mol, ±2 kJ/mol)**

C#CCC=NCC + hydrogen fluoride, F → CCN=CF + propyne, C#CC; broken C-C in C#CCC=NCC 326, F-H in hydrogen fluoride, F 570; formed C-F in CCN=CF 494, C-H in propyne, C#CC 383; ΔH 896 - 877 = 19 kJ/mol

CCCCC(CC)S(C)(=O)=O + chlorine, ClCl → CCCCC(Cl)S(C)(=O)=O + chloroethane, CCCl; broken C-C in CCCCC(CC)S(C)(=O)=O 368, Cl-Cl in chlorine, ClCl 242; formed C-Cl in CCCCC(Cl)S(C)(=O)=O 345, C-Cl in chloroethane, CCCl 354; ΔH 610 - 699 = -89 kJ/mol

COCC=CC(=O)CC(=O)O + methane, C → CC=CC(=O)CC(=O)O + dimethyl ether, COC; broken C-C in COCC=CC(=O)CC(=O)O 414, C-H in methane, C 438; formed C-C in CC=CC(=O)CC(=O)O 433, C-H in dimethyl ether, COC 402; ΔH 852 - 835 = 17 kJ/mol